Electron affinities of radicals (calculated, isolated molecules, 298.15 K, from a machine-learned potential, ±1.9 kJ/mol):

| radical | anion | electron affinity (kJ/mol) |
| --- | --- | --- |
| [CH2]C(=O)CC(N)CO | [CH2-]C(=O)CC(N)CO | 226 |
| CC(=O)[CH]C(N)CO | CC(=O)[CH-]C(N)CO | 223 |
| CC(=O)CC([NH])CO | CC(=O)CC([NH-])CO | 156 |
| CC(=O)CC(N)C[O] | CC(=O)CC(N)C[O-] | 234 |
| [CH2]C(=O)CC(N)CS | [CH2-]C(=O)CC(N)CS | 216 |
| CC(=O)[CH]C(N)CS | CC(=O)[CH-]C(N)CS | 204 |
| CC(=O)CC([NH])CS | CC(=O)CC([NH-])CS | 151 |
| CC(=O)CC(N)C[S] | CC(=O)CC(N)C[S-] | 235 |
| [CH2]C(=O)CCC(N)C(F)(F)F | [CH2-]C(=O)CCC(N)C(F)(F)F | 222 |
| CC(=O)[CH]CC(N)C(F)(F)F | CC(=O)[CH-]CC(N)C(F)(F)F | 214 |
| CC(=O)CCC([NH])C(F)(F)F | CC(=O)CCC([NH-])C(F)(F)F | 168 |